# Reaction enthalpies from bond strengths, calculated (isolated molecules, 298.15 K, bond dissociation enthalpies in kJ/mol, ±1.9 kJ/mol)

CSC1CCOC1 + F (hydrogen fluoride) -> CF (fluoromethane) + SC1CCOC1; broken C-S in CSC1CCOC1 311.1, F-H in F (hydrogen fluoride) 570.3; formed C-F in CF (fluoromethane) 461.5, S-H in SC1CCOC1 366.9; ΔH 881.4 - 828.4 = 53.0 kJ/mol

CSC1COC(Br)C1 + BrBr (bromine) -> Br (hydrogen bromide) + CSC1COC(Br)C1Br; broken H-C in CSC1COC(Br)C1 395.3, Br-Br in BrBr (bromine) 192.5; formed H-Br in Br (hydrogen bromide) 364.7, C-Br in CSC1COC(Br)C1Br 264.9; ΔH 587.8 - 629.6 = -41.8 kJ/mol

CSC1COC(C)C1 + [H][H] (hydrogen) -> C (methane) + CC1CC(S)CO1; broken C-S in CSC1COC(C)C1 311.1, H-H in [H][H] (hydrogen) 435.4; formed C-H in C (methane) 438.0, S-H in CC1CC(S)CO1 365.8; ΔH 746.5 - 803.8 = -57.3 kJ/mol